**Conformers of C#CCO[C@]1(NO)S[C@@](SC)(C(F)(F)F)N[C@H]1Cl (computed, isolated molecules, atoms numbered as in the SMILES, hydrogens last, from a machine-learned potential, ±0.1 kcal/mol)**

conformer	shape	energy above the lowest (kcal/mol)
1	C2-C3-O4-C5 -89°; C3-O4-C5-N6 70°; O4-C5-N6-O7 -84°; C5-N6-O7-H23 108°; S8-C9-S10-C11 58°	0.00
2	C2-C3-O4-C5 -159°; C3-O4-C5-N6 67°; O4-C5-N6-O7 65°; C5-N6-O7-H23 -107°; S8-C9-S10-C11 57°	0.10
3	C2-C3-O4-C5 -153°; C3-O4-C5-N6 66°; O4-C5-N6-O7 65°; C5-N6-O7-H23 -105°; S8-C9-S10-C11 -163°	0.10
4	C2-C3-O4-C5 92°; C3-O4-C5-N6 -177°; O4-C5-N6-O7 -177°; C5-N6-O7-H23 -121°; S8-C9-S10-C11 -169°	1.20
5	C2-C3-O4-C5 169°; C3-O4-C5-N6 64°; O4-C5-N6-O7 -72°; C5-N6-O7-H23 -110°; S8-C9-S10-C11 -74°	3.72